Conformers (calculated, gas phase, atoms numbered as in the SMILES, hydrogens last, machine-learned potential, ±0.004 eV):

CS(=O)(=O)[C@@H]1C[C@@]2(O)C[C@@H](CCO)S[C@H]2O[C@@H]1F:

| conformer | shape | energy above the lowest (eV) |
| --- | --- | --- |
| 1 | C1-S2-C5-C6 55°; C6-C7-O8-H25 -167°; C9-C10-C11-C12 68°; C10-C11-C12-O13 83°; C11-C12-O13-H33 -68°; S2 on C5 equatorial; O8 on C7 equatorial; C9 on C7 axial; S14 on C15 equatorial; F18 on C17 axial | 0.000 |
| 2 | C1-S2-C5-C6 55°; C6-C7-O8-H25 -67°; C9-C10-C11-C12 59°; C10-C11-C12-O13 -77°; C11-C12-O13-H33 -177°; S2 on C5 equatorial; O8 on C7 equatorial; C9 on C7 axial; S14 on C15 equatorial; F18 on C17 axial | 0.090 |
| 3 | C1-S2-C5-C6 56°; C6-C7-O8-H25 -64°; C9-C10-C11-C12 -178°; C10-C11-C12-O13 177°; C11-C12-O13-H33 67°; S2 on C5 equatorial; O8 on C7 equatorial; C9 on C7 axial; S14 on C15 equatorial; F18 on C17 axial | 0.102 |
| 4 | C1-S2-C5-C6 57°; C6-C7-O8-H25 66°; C9-C10-C11-C12 -71°; C10-C11-C12-O13 65°; C11-C12-O13-H33 71°; S2 on C5 equatorial; O8 on C7 equatorial; C9 on C7 axial; S14 on C15 equatorial; F18 on C17 axial | 0.121 |
| 5 | C1-S2-C5-C6 -175°; C6-C7-O8-H25 -65°; C9-C10-C11-C12 179°; C10-C11-C12-O13 175°; C11-C12-O13-H33 175°; hydrogen bond O8-H···O3 1.97 Å | 0.145 |

CS(=O)(=O)[C@@H]1C[C@@H]2[C@@H](S(=O)(=O)CC(F)(F)F)[C@@H](N)CC[C@@H]2S1:

| conformer | shape | energy above the lowest (eV) |
| --- | --- | --- |
| 1 | C1-S2-C5-C6 175°; C7-C8-S9-O10 103°; C8-S9-C12-C13 81°; S9-C12-C13-F14 69°; C8-C17-N18-H34 89°; C6 on C7 axial; S9 on C8 axial; N18 on C17 equatorial; S22 on C21 equatorial | 0.000 |
| 2 | C1-S2-C5-C6 -172°; C7-C8-S9-O10 139°; C8-S9-C12-C13 -169°; S9-C12-C13-F14 -53°; C8-C17-N18-H34 168°; C6 on C7 equatorial; S9 on C8 equatorial; N18 on C17 axial; S22 on C21 axial; hydrogen bond N18-H···O10 2.27 Å | 0.048 |
| 3 | C1-S2-C5-C6 174°; C7-C8-S9-O10 100°; C8-S9-C12-C13 -161°; S9-C12-C13-F14 -49°; C8-C17-N18-H34 -157°; C6 on C7 axial; S9 on C8 axial; N18 on C17 equatorial; S22 on C21 equatorial | 0.071 |
| 4 | C1-S2-C5-C6 -67°; C7-C8-S9-O10 -30°; C8-S9-C12-C13 79°; S9-C12-C13-F14 68°; C8-C17-N18-H34 -154°; C6 on C7 axial; S9 on C8 axial; N18 on C17 equatorial; S22 on C21 equatorial | 0.086 |
| 5 | C1-S2-C5-C6 67°; C7-C8-S9-O10 73°; C8-S9-C12-C13 66°; S9-C12-C13-F14 -58°; C8-C17-N18-H34 174°; C6 on C7 axial; S9 on C8 axial; N18 on C17 equatorial; S22 on C21 equatorial | 0.149 |

CS(=O)(=O)[C@@H]1C[C@@H]2[C@@H](S(=O)(=O)CC(F)(F)F)[C@@H](N)CC[C@H]2S1:

| conformer | shape | energy above the lowest (eV) |
| --- | --- | --- |
| 1 | C1-S2-C5-C6 178°; C7-C8-S9-O10 156°; C8-S9-C12-C13 -77°; S9-C12-C13-F14 -68°; C8-C17-N18-H34 49°; C6 on C7 equatorial; S9 on C8 equatorial; N18 on C17 axial; S22 on C21 equatorial | 0.000 |
| 2 | C1-S2-C5-C6 178°; C7-C8-S9-O10 -75°; C8-S9-C12-C13 70°; S9-C12-C13-F14 67°; C8-C17-N18-H34 -34°; C6 on C7 equatorial; S9 on C8 equatorial; N18 on C17 axial; S22 on C21 equatorial; hydrogen bond N18-H···O11 2.18 Å | 0.037 |
| 3 | C1-S2-C5-C6 178°; C7-C8-S9-O10 -71°; C8-S9-C12-C13 154°; S9-C12-C13-F14 169°; C8-C17-N18-H34 -90°; C6 on C7 equatorial; S9 on C8 equatorial; N18 on C17 axial; S22 on C21 equatorial | 0.038 |
| 4 | C1-S2-C5-C6 -63°; C7-C8-S9-O10 59°; C8-S9-C12-C13 69°; S9-C12-C13-F14 -174°; C8-C17-N18-H34 -173°; C6 on C7 equatorial; S9 on C8 equatorial; N18 on C17 axial; S22 on C21 equatorial; hydrogen bond N18-H···O10 2.20 Å | 0.045 |
| 5 | C1-S2-C5-C6 68°; C7-C8-S9-O10 161°; C8-S9-C12-C13 -54°; S9-C12-C13-F14 -167°; C8-C17-N18-H34 -69°; C6 on C7 equatorial; S9 on C8 equatorial; N18 on C17 axial; S22 on C21 equatorial | 0.093 |

CS(=O)(=O)[C@@H]1C[C@@H]2[C@@H](S(=O)(=O)CC(F)(F)F)[C@H](N)CC[C@@H]2S1:

| conformer | shape | energy above the lowest (eV) |
| --- | --- | --- |
| 1 | C1-S2-C5-C6 -71°; C7-C8-S9-O10 -30°; C8-S9-C12-C13 -163°; S9-C12-C13-F14 -170°; C8-C17-N18-H34 -153°; C6 on C7 equatorial; S9 on C8 equatorial; N18 on C17 equatorial; S22 on C21 axial | 0.000 |
| 2 | C1-S2-C5-C6 175°; C7-C8-S9-O10 -31°; C8-S9-C12-C13 168°; S9-C12-C13-F14 171°; C8-C17-N18-H34 -84°; C6 on C7 equatorial; S9 on C8 equatorial; N18 on C17 equatorial; S22 on C21 axial | 0.058 |
| 3 | C1-S2-C5-C6 65°; C7-C8-S9-O10 76°; C8-S9-C12-C13 50°; S9-C12-C13-F14 48°; C8-C17-N18-H34 66°; C6 on C7 axial; S9 on C8 axial; N18 on C17 axial; S22 on C21 equatorial | 0.150 |
| 4 | C1-S2-C5-C6 175°; C7-C8-S9-O10 162°; C8-S9-C12-C13 57°; S9-C12-C13-F14 172°; C8-C17-N18-H34 77°; C6 on C7 axial; S9 on C8 axial; N18 on C17 axial; S22 on C21 equatorial | 0.151 |
| 5 | C1-S2-C5-C6 -66°; C7-C8-S9-O10 -52°; C8-S9-C12-C13 60°; S9-C12-C13-F14 178°; C8-C17-N18-H34 164° | 0.199 |

CS(=O)(=O)[C@@H]1C[C@@H]2[C@@H](CCN1)CN[C@@H]2OC(F)(F)F:

| conformer | shape | energy above the lowest (eV) |
| --- | --- | --- |
| 1 | C1-S2-C5-C6 -173°; N13-C14-O15-C16 93°; C14-O15-C16-F17 -174° | 0.000 |
| 2 | C1-S2-C5-C6 -169°; N13-C14-O15-C16 91°; C14-O15-C16-F17 -55° | 0.005 |
| 3 | C1-S2-C5-C6 -78°; N13-C14-O15-C16 94°; C14-O15-C16-F17 66° | 0.046 |
| 4 | C1-S2-C5-C6 -169°; N13-C14-O15-C16 93°; C14-O15-C16-F17 -173° | 0.071 |
| 5 | C1-S2-C5-C6 173°; N13-C14-O15-C16 92°; C14-O15-C16-F17 -174° | 0.105 |

CS(=O)(=O)[C@@H]1C[C@@H]2[C@@H](CCN1)CN[C@H]2OC(F)(F)F:

| conformer | shape | energy above the lowest (eV) |
| --- | --- | --- |
| 1 | C1-S2-C5-C6 -71°; N13-C14-O15-C16 -91°; C14-O15-C16-F17 55°; hydrogen bond N11-H···O4 2.29 Å | 0.000 |
| 2 | C1-S2-C5-C6 -71°; N13-C14-O15-C16 -151°; C14-O15-C16-F17 -175°; hydrogen bond N11-H···O4 2.30 Å | 0.027 |
| 3 | C1-S2-C5-C6 -158°; N13-C14-O15-C16 -152°; C14-O15-C16-F17 65° | 0.031 |
| 4 | C1-S2-C5-C6 61°; N13-C14-O15-C16 -153°; C14-O15-C16-F17 -62°; hydrogen bond N11-H···O4 2.27 Å | 0.074 |